# Calculated reaction enthalpies from bond strengths (isolated molecules, 298.15 K, bond dissociation enthalpies in kJ/mol, ±1.9 kJ/mol)

CSSCC(F)F + Br -> FC(F)CSSCBr + [H][H]; broken C-H in CSSCC(F)F 400.1, Br-H in Br 364.7; formed C-Br in FC(F)CSSCBr 266.5, H-H in [H][H] 435.4; ΔH 764.8 - 701.9 = 62.9 kJ/mol

CSSCC=O + Cl -> CSSCCl + C=O; broken C-C in CSSCC=O 322.9, Cl-H in Cl 431.1; formed C-Cl in CSSCCl 323.3, C-H in C=O 368.5; ΔH 754.0 - 691.8 = 62.2 kJ/mol